Calculated positions (Å), a relaxed molecule. Atoms in the order of the SMILES, hydrogens last

atom x y z
C1 -2.40 -1.13 -1.12
P2 -1.90 -2.39 0.12
C3 -3.21 -2.12 1.37
C4 -0.51 -1.47 0.92
O5 -0.90 -0.16 1.33
C6 0.18 0.59 1.80
O7 1.12 0.88 0.81
C8 0.61 1.74 -0.19
P9 1.76 1.91 -1.62
C10 2.04 0.13 -1.98
C11 3.31 2.29 -0.72
H12 -1.64 -1.05 -1.90
H13 -2.55 -0.15 -0.67
H14 -3.33 -1.46 -1.59
H15 -4.16 -2.47 0.97
H16 -3.30 -1.07 1.64
H17 -2.99 -2.70 2.26
H18 -0.17 -2.05 1.78
H19 0.31 -1.42 0.20
H20 -0.26 1.51 2.21
H21 0.73 0.04 2.58
H22 0.43 2.74 0.23
H23 -0.34 1.36 -0.57
H24 1.12 -0.30 -2.38
H25 2.81 0.04 -2.74
H26 2.34 -0.41 -1.09
H27 3.27 3.30 -0.33
H28 3.48 1.59 0.10
H29 4.15 2.23 -1.41

Bonds of each atom but hydrogen, with their lengths:
C1: P2 1.84, H12 1.09, H13 1.09, H14 1.09
P2: C1 1.84, C3 1.83, C4 1.85
C3: P2 1.83, H15 1.09, H16 1.09, H17 1.08
C4: P2 1.85, O5 1.43, H18 1.09, H19 1.09
O5: C4 1.43, C6 1.40
C6: O5 1.40, O7 1.40, H20 1.10, H21 1.10
O7: C6 1.40, C8 1.41
C8: O7 1.41, P9 1.84, H22 1.10, H23 1.09
P9: C8 1.84, C10 1.84, C11 1.83
C10: P9 1.84, H24 1.09, H25 1.09, H26 1.08
C11: P9 1.83, H27 1.08, H28 1.09, H29 1.09

SMILES: CP(C)COCOCP(C)C